Bond lengths and angles (calculated, gas phase, atoms numbered as in the SMILES, hydrogens last)

C(#C[C@@H]1NCC[C@@H]1/N=C\c1cc[nH]n1)c1ccccc1:

bond: length (Å)
- C1#C2: 1.208
- C2-C3: 1.457
- C3-N4: 1.464
- N4-C5: 1.471
- C5-C6: 1.553
- C6-C7: 1.534
- C7-N8: 1.450
- N8=C9: 1.273
- C9-C10: 1.469
- C10:C11: 1.418
- C11:C12: 1.374
- C12:N13: 1.352
- N13:N14: 1.335
- C1-C15: 1.430
- C15:C16: 1.399
- C16:C17: 1.389
- C17:C18: 1.391
- C18:C19: 1.391
- C19:C20: 1.388
- C7-C3: 1.544
- N14:C10: 1.338
- C20:C15: 1.399

angle: value (degrees)
- C2-C1-C15: 179.1
- C1-C2-C3: 178.1
- C2-C3-N4: 113.1
- C2-C3-C7: 113.9
- N4-C3-C7: 104.8
- C3-N4-C5: 104.2
- N4-C5-C6: 107.8
- C5-C6-C7: 104.3
- C6-C7-N8: 110.0
- C6-C7-C3: 100.9
- N8-C7-C3: 107.7
- C7-N8-C9: 120.6
- N8-C9-C10: 130.3
- C9-C10-C11: 133.2

COC(=O)C/C(O)=C\S:

bond: length (Å)
- C1-O2: 1.437
- O2-C3: 1.329
- C3=O4: 1.213
- C3-C5: 1.507
- C5-C6: 1.503
- C6-O7: 1.357
- C6=C8: 1.340
- C8-S9: 1.759

angle: value (degrees)
- C1-O2-C3: 114.8
- O2-C3-O4: 123.2
- O2-C3-C5: 112.0
- O4-C3-C5: 124.8
- C3-C5-C6: 113.1
- C5-C6-O7: 116.6
- C5-C6-C8: 124.6
- O7-C6-C8: 118.6
- C6-C8-S9: 123.3

C[C@@H]1O[C@@]2(C)CNC[C@@H]2C[C@@H]1CCc1cncnc1Cl:

bond: length (Å)
- C1-C2: 1.527
- C2-O3: 1.436
- O3-C4: 1.418
- C4-C5: 1.531
- C4-C6: 1.526
- C6-N7: 1.480
- N7-C8: 1.484
- C8-C9: 1.516
- C9-C10: 1.511
- C10-C11: 1.535
- C11-C12: 1.525
- C12-C13: 1.531
- C13-C14: 1.497
- C14:C15: 1.391
- C15:N16: 1.335
- N16:C17: 1.328
- C17:N18: 1.335
- N18:C19: 1.318
- C19-Cl20: 1.731
- C11-C2: 1.543
- C19:C14: 1.396
- C9-C4: 1.525

angle: value (degrees)
- C1-C2-O3: 112.4
- C1-C2-C11: 113.9
- O3-C2-C11: 112.7
- C2-O3-C4: 116.0
- O3-C4-C5: 112.6
- O3-C4-C6: 111.7
- O3-C4-C9: 110.2
- C5-C4-C6: 108.4
- C5-C4-C9: 114.1
- C6-C4-C9: 99.1
- C4-C6-N7: 104.1
- C6-N7-C8: 109.0
- N7-C8-C9: 102.1
- C8-C9-C10: 123.9

C[C@@H]1O[C@@]2(C)CNC[C@H]2C[C@@H]1CCc1cncnc1Cl:

bond: length (Å)
- C1-C2: 1.512
- C2-O3: 1.422
- O3-C4: 1.423
- C4-C5: 1.517
- C4-C6: 1.543
- C6-N7: 1.470
- N7-C8: 1.469
- C8-C9: 1.522
- C9-C10: 1.527
- C10-C11: 1.527
- C11-C12: 1.535
- C12-C13: 1.532
- C13-C14: 1.498
- C14:C15: 1.391
- C15:N16: 1.335
- N16:C17: 1.328
- C17:N18: 1.335
- N18:C19: 1.319
- C19-Cl20: 1.730
- C11-C2: 1.530
- C19:C14: 1.396
- C9-C4: 1.540

angle: value (degrees)
- C1-C2-O3: 105.6
- C1-C2-C11: 115.4
- O3-C2-C11: 110.6
- C2-O3-C4: 116.8
- O3-C4-C5: 104.3
- O3-C4-C6: 113.3
- O3-C4-C9: 114.3
- C5-C4-C6: 110.9
- C5-C4-C9: 111.1
- C6-C4-C9: 103.2
- C4-C6-N7: 105.8
- C6-N7-C8: 108.9
- N7-C8-C9: 103.1
- C8-C9-C10: 111.1

CC(=O)/C(=C/c1ccccc1N)c1cncnc1:

bond: length (Å)
- C1-C2: 1.510
- C2=O3: 1.216
- C2-C4: 1.496
- C4=C5: 1.351
- C5-C6: 1.466
- C6:C7: 1.399
- C7:C8: 1.385
- C8:C9: 1.393
- C9:C10: 1.386
- C10:C11: 1.396
- C11-N12: 1.398
- C4-C13: 1.477
- C13:C14: 1.393
- C14:N15: 1.333
- N15:C16: 1.332
- C16:N17: 1.333
- N17:C18: 1.331
- C11:C6: 1.406
- C18:C13: 1.392

angle: value (degrees)
- C1-C2-O3: 120.5
- C1-C2-C4: 119.5
- O3-C2-C4: 120.0
- C2-C4-C5: 120.1
- C2-C4-C13: 116.7
- C5-C4-C13: 123.2
- C4-C5-C6: 127.9
- C5-C6-C7: 122.1
- C5-C6-C11: 118.7
- C7-C6-C11: 119.0
- C6-C7-C8: 121.2
- C7-C8-C9: 119.3
- C8-C9-C10: 120.3
- C9-C10-C11: 120.6

C[C@@](N)(O)F:

bond: length (Å)
- C1-C2: 1.510
- C2-N3: 1.409
- C2-O4: 1.382
- C2-F5: 1.416

angle: value (degrees)
- C1-C2-N3: 112.5
- C1-C2-O4: 113.9
- C1-C2-F5: 105.9
- N3-C2-O4: 106.6
- N3-C2-F5: 111.3
- O4-C2-F5: 106.5